## Bond lengths and angles (computed, gas phase, atoms numbered as in the SMILES, hydrogens last)

### C/N=C(/CF)N(C)C

bond	length (Å)
C1-N2	1.449
N2=C3	1.278
C3-C4	1.505
C4-F5	1.391
C3-N6	1.398
N6-C7	1.453
N6-C8	1.455

angle	value (degrees)
C1-N2-C3	119.5
N2-C3-C4	115.5
N2-C3-N6	126.0
C4-C3-N6	118.4
C3-C4-F5	110.4
C3-N6-C7	118.8
C3-N6-C8	116.8
C7-N6-C8	111.8

### NCC(=O)CCF

bond	length (Å)
N1-C2	1.444
C2-C3	1.514
C3=O4	1.210
C3-C5	1.518
C5-C6	1.510
C6-F7	1.391

angle	value (degrees)
N1-C2-C3	116.3
C2-C3-O4	122.3
C2-C3-C5	116.9
O4-C3-C5	120.7
C3-C5-C6	110.2
C5-C6-F7	108.8

### C[Si](C)(C)O/C=C/C=O

bond	length (Å)
C1-Si2	1.857
Si2-C3	1.857
Si2-C4	1.851
Si2-O5	1.681
O5-C6	1.333
C6=C7	1.344
C7-C8	1.454
C8=O9	1.214

angle	value (degrees)
C1-Si2-C3	112.1
C1-Si2-C4	111.2
C1-Si2-O5	109.4
C3-Si2-C4	111.2
C3-Si2-O5	109.4
C4-Si2-O5	103.2
Si2-O5-C6	129.1
O5-C6-C7	127.8
C6-C7-C8	118.7
C7-C8-O9	124.4

### CS(=O)(=O)C/C=C\c1cccc(C=O)c1

bond	length (Å)
C1-S2	1.766
S2=O3	1.436
S2=O4	1.433
S2-C5	1.787
C5-C6	1.494
C6=C7	1.339
C7-C8	1.473
C8:C9	1.398
C9:C10	1.393
C10:C11	1.387
C11:C12	1.395
C12-C13	1.480
C13=O14	1.210
C12:C15	1.392
C15:C8	1.398

angle	value (degrees)
C1-S2-O3	107.7
C1-S2-O4	108.4
C1-S2-C5	103.0
O3-S2-O4	119.9
O3-S2-C5	108.6
O4-S2-C5	108.0
S2-C5-C6	110.6
C5-C6-C7	125.6
C6-C7-C8	127.0
C7-C8-C9	119.4
C7-C8-C15	122.1
C9-C8-C15	118.4
C8-C9-C10	121.1
C9-C10-C11	120.1

### OCCn1cnc2c1CCCC2

bond	length (Å)
O1-C2	1.411
C2-C3	1.520
C3-N4	1.447
N4:C5	1.365
C5:N6	1.314
N6:C7	1.377
C7:C8	1.367
C8-C9	1.489
C9-C10	1.534
C10-C11	1.530
C11-C12	1.531
C8:N4	1.379
C12-C7	1.491

angle	value (degrees)
O1-C2-C3	111.9
C2-C3-N4	111.5
C3-N4-C5	126.5
C3-N4-C8	127.0
C5-N4-C8	106.2
N4-C5-N6	112.6
C5-N6-C7	104.7
N6-C7-C8	110.7
N6-C7-C12	125.9
C8-C7-C12	123.3
C7-C8-C9	126.6
C7-C8-N4	105.7
C9-C8-N4	127.6
C8-C9-C10	107.9

### C1CSCCSC1

bond	length (Å)
C1-C2	1.523
C2-S3	1.812
S3-C4	1.808
C4-C5	1.520
C5-S6	1.808
S6-C7	1.812
C7-C1	1.524

angle	value (degrees)
C2-C1-C7	114.9
C1-C2-S3	115.3
C2-S3-C4	100.3
S3-C4-C5	116.0
C4-C5-S6	116.1
C5-S6-C7	100.3
S6-C7-C1	115.4